Geometry (calculated, isolated molecules, Å, at the energy minimum)

O=C(Cc1ccccc1)O/N=C\C1CCC1, C13H15NO2

31
O=C(Cc1ccccc1)O/N=C\C1CCC1
H 0.348 2.343 -3.090
H 0.836 -0.235 -0.566
C 1.580 -0.644 0.113
H 3.075 -2.091 1.769
C 2.187 -2.394 1.213
O -1.022 2.682 2.489
H 0.081 -1.798 1.181
C 2.286 -1.963 -0.266
H -2.711 -0.629 -0.598
C 1.057 -1.359 1.390
C -0.622 0.427 -3.050
H -0.189 0.097 -3.983
H 1.964 -3.435 1.437
O -0.710 0.525 1.842
H -0.645 3.097 -0.960
C -2.323 1.748 0.677
N 0.204 0.387 2.927
C 1.002 -0.571 2.651
C -0.882 2.115 -1.350
H 3.277 -1.900 -0.709
C -1.293 1.754 1.787
H -1.726 -1.386 -2.732
C -1.748 1.285 -0.637
H 2.298 0.133 0.375
C -1.485 -0.405 -2.347
C -0.321 1.690 -2.548
H -3.135 1.087 0.981
H 1.650 -2.579 -0.900
H 1.717 -0.766 3.444
C -2.043 0.023 -1.146
H -2.710 2.761 0.606

Rotational constants (GHz): 0.617, 0.491, 0.313

O=C(Cc1ccccc1)O/N=C/CCO, C11H13NO3

28
O=C(Cc1ccccc1)O/N=C/CCO
H -4.143 3.540 -1.281
H -3.985 1.491 0.092
H 1.395 -3.662 2.592
C 2.081 -1.224 0.334
C 1.598 -3.972 0.478
H 1.412 -5.035 0.534
C 2.318 0.265 0.243
H 3.202 0.477 -0.355
O 1.056 1.137 -1.620
H -2.460 3.934 -0.929
H -3.621 2.927 1.031
C 1.848 -3.370 -0.751
H 1.816 -1.231 2.460
N -0.942 1.831 -0.114
C 1.827 -1.832 1.560
C -3.166 3.111 -1.067
H 2.446 0.687 1.237
C 2.089 -2.003 -0.823
C 1.152 0.928 -0.447
C -1.959 1.686 0.636
O 0.182 1.202 0.476
H 2.274 -1.534 -1.780
O -2.818 2.329 -2.188
H -1.897 2.072 -2.074
C -3.256 2.296 0.216
H -1.894 1.114 1.558
C 1.588 -3.201 1.634
H 1.856 -3.964 -1.654

Rotational constants (GHz): 1.190, 0.261, 0.253